## Acidities (computed, gas phase, 298.15 K, ±0.6 kcal/mol)

### N#CN1CCC(C(=O)O)C1

ion formed	atom	deprotonation enthalpy (kcal/mol)
N#CN1CCC(C(=O)[O-])C1	O	331.7
N#CN1CC[C-](C(=O)O)C1	C	353.3

### CS(=O)(=O)c1cccc(OP(=O)(O)O)c1

ion formed	atom	deprotonation enthalpy (kcal/mol)
CS(=O)(=O)c1cccc(OP(=O)([O-])O)c1	O	314.2
[CH2-]S(=O)(=O)c1cccc(OP(=O)(O)O)c1	C	357.2